Conformers, calculated (isolated molecules, atoms numbered as in the SMILES, hydrogens last, ±0.004 eV)

C#C[C@@H]1C[C@H](S)N[C@@H](/C=C\[C@@H](O)Cc2csnc2S)C1:

| conformer | shape | ΔE (eV) |
| --- | --- | --- |
| 1 | C4-C5-S6-H26 173°; N7-C8-C9-C10 40°; C9-C10-C11-O12 -13°; C10-C11-O12-H32 -12°; C10-C11-C13-C14 -61°; hydrogen bond O12-H···N7 1.66 Å | 0.000 |
| 2 | C4-C5-S6-H26 -65°; N7-C8-C9-C10 -137°; C9-C10-C11-O12 129°; C10-C11-O12-H32 177°; C10-C11-C13-C14 68°; C2 on C3 equatorial; S6 on C5 equatorial; C9 on C8 axial | 0.024 |
| 3 | C4-C5-S6-H26 -47°; N7-C8-C9-C10 -50°; C9-C10-C11-O12 -23°; C10-C11-O12-H32 65°; C10-C11-C13-C14 47°; C2 on C3 axial; S6 on C5 axial; C9 on C8 equatorial; hydrogen bond O12-H···N7 2.00 Å | 0.046 |
| 4 | C4-C5-S6-H26 -178°; N7-C8-C9-C10 -133°; C9-C10-C11-O12 -32°; C10-C11-O12-H32 -51°; C10-C11-C13-C14 -58°; C2 on C3 equatorial; S6 on C5 equatorial; C9 on C8 axial | 0.104 |
| 5 | C4-C5-S6-H26 169°; N7-C8-C9-C10 -20°; C9-C10-C11-O12 138°; C10-C11-O12-H32 179°; C10-C11-C13-C14 -179°; C2 on C3 equatorial; S6 on C5 equatorial; C9 on C8 axial | 0.108 |

C#C[C@@H]1C[C@H](S)O[C@@H]2C[C@@](N)(F)C[C@@H]12:

| conformer | shape | ΔE (eV) |
| --- | --- | --- |
| 1 | C4-C5-S6-H20 -55°; C9-C10-N11-H24 178°; C2 on C3 equatorial; S6 on C5 equatorial; C9 on C8 equatorial; C13 on C14 equatorial | 0.000 |
| 2 | C4-C5-S6-H20 60°; C9-C10-N11-H24 178°; C2 on C3 equatorial; S6 on C5 equatorial; C9 on C8 equatorial; C13 on C14 equatorial | 0.078 |
| 3 | C4-C5-S6-H20 -53°; C9-C10-N11-H24 41°; C2 on C3 equatorial; S6 on C5 equatorial; C9 on C8 equatorial; C13 on C14 equatorial | 0.188 |
| 4 | C4-C5-S6-H20 174°; C9-C10-N11-H24 58° | 0.242 |
| 5 | C4-C5-S6-H20 60°; C9-C10-N11-H24 41°; C2 on C3 equatorial; S6 on C5 equatorial; C9 on C8 equatorial; C13 on C14 equatorial | 0.264 |